Bonds broken and formed, calculated (gas phase, 298.15 K, bond dissociation enthalpies in kJ/mol, machine-learned potential, ±2 kJ/mol):

CCC1(C)CCCC1 + ClCl → CCC1(Cl)CCCC1 + CCl: ΔH -106 kJ/mol
  broken: C-C in CCC1(C)CCCC1 355, Cl-Cl in ClCl 242
  formed: C-Cl in CCC1(Cl)CCCC1 353, C-Cl in CCl 350